## Effects of one substituent, calculated (isolated molecules, 298.15 K, from a machine-learned potential, ±2 kJ/mol)

### Bond dissociation enthalpy

substituent: molecule; product; bond dissociation enthalpy (kJ/mol)
trifluoromethoxy: Nc1ccc(OC(F)(F)F)cc1; Nc1[c]cc(OC(F)(F)F)cc1 + [H]; 470.5
dimethylamino: CN(C)c1ccc(N)cc1; CN(C)c1c[c]c(N)cc1 + [H]; 471.5
tert-butyl: CC(C)(C)c1ccc(N)cc1; CC(C)(C)c1c[c]c(N)cc1 + [H]; 472.2
isopropyl: CC(C)c1ccc(N)cc1; CC(C)c1c[c]c(N)cc1 + [H]; 472.2
benzyl: Nc1ccc(Cc2ccccc2)cc1; Nc1[c]cc(Cc2ccccc2)cc1 + [H]; 472.6
cyclopropyl: Nc1ccc(C2CC2)cc1; Nc1[c]cc(C2CC2)cc1 + [H]; 472.6
amino: Nc1ccc(N)cc1; Nc1[c]cc(N)cc1 + [H]; 472.6
methoxy: COc1ccc(N)cc1; COc1c[c]c(N)cc1 + [H]; 472.6
methyl: Cc1ccc(N)cc1; Cc1c[c]c(N)cc1 + [H]; 472.7
ethyl: CCc1ccc(N)cc1; CCc1c[c]c(N)cc1 + [H]; 472.7
aminomethyl: NCc1ccc(N)cc1; NCc1c[c]c(N)cc1 + [H]; 472.7
vinyl: C=Cc1ccc(N)cc1; C=Cc1c[c]c(N)cc1 + [H]; 472.9
methylthio: CSc1ccc(N)cc1; CSc1c[c]c(N)cc1 + [H]; 473.0
acetamido: CC(=O)Nc1ccc(N)cc1; CC(=O)Nc1c[c]c(N)cc1 + [H]; 473.0
phenyl: Nc1ccc(-c2ccccc2)cc1; Nc1[c]cc(-c2ccccc2)cc1 + [H]; 473.2
hydroxy: Nc1ccc(O)cc1; Nc1[c]cc(O)cc1 + [H]; 473.4
H: Nc1ccccc1; Nc1[c]cccc1 + [H]; 473.4
mercapto: Nc1ccc(S)cc1; Nc1[c]cc(S)cc1 + [H]; 473.4
methylsulfinyl: CS(=O)c1ccc(N)cc1; CS(=O)c1c[c]c(N)cc1 + [H]; 473.6
acetyl: CC(=O)c1ccc(N)cc1; CC(=O)c1c[c]c(N)cc1 + [H]; 473.6
hydroxymethyl: Nc1ccc(CO)cc1; Nc1[c]cc(CO)cc1 + [H]; 473.8
carboxymethyl: Nc1ccc(CC(=O)O)cc1; Nc1[c]cc(CC(=O)O)cc1 + [H]; 473.9
formyl: Nc1ccc(C=O)cc1; Nc1[c]cc(C=O)cc1 + [H]; 474.1
bromo: Nc1ccc(Br)cc1; Nc1[c]cc(Br)cc1 + [H]; 474.2
oxiranyl: Nc1ccc(C2CO2)cc1; Nc1[c]cc(C2CO2)cc1 + [H]; 474.2
ethynyl: C#Cc1ccc(N)cc1; C#Cc1c[c]c(N)cc1 + [H]; 474.4
chloro: Nc1ccc(Cl)cc1; Nc1[c]cc(Cl)cc1 + [H]; 474.4
carbamoyl: NC(=O)c1ccc(N)cc1; NC(=O)c1c[c]c(N)cc1 + [H]; 474.6
fluoro: Nc1ccc(F)cc1; Nc1[c]cc(F)cc1 + [H]; 474.7
acetoxy: CC(=O)Oc1ccc(N)cc1; CC(=O)Oc1c[c]c(N)cc1 + [H]; 474.7
methoxycarbonyl: COC(=O)c1ccc(N)cc1; COC(=O)c1c[c]c(N)cc1 + [H]; 474.8
carboxy: Nc1ccc(C(=O)O)cc1; Nc1[c]cc(C(=O)O)cc1 + [H]; 475.3
methylsulfonyl: CS(=O)(=O)c1ccc(N)cc1; CS(=O)(=O)c1c[c]c(N)cc1 + [H]; 475.9
trifluoromethyl: Nc1ccc(C(F)(F)F)cc1; Nc1[c]cc(C(F)(F)F)cc1 + [H]; 476.2
cyano: N#Cc1ccc(N)cc1; N#Cc1c[c]c(N)cc1 + [H]; 476.5
nitro: Nc1ccc([N+](=O)[O-])cc1; Nc1[c]cc([N+](=O)[O-])cc1 + [H]; 477.0

substituent: molecule; product; bond dissociation enthalpy (kJ/mol)
H: CCC(Br)Br; C[CH]C(Br)Br + [H]; 406.1
carboxymethyl: O=C(O)CCCC(Br)Br; O=C(O)CC[CH]C(Br)Br + [H]; 407.0
bromo: BrCCC(Br)Br; BrC[CH]C(Br)Br + [H]; 407.5
allyl: C=CCCCC(Br)Br; C=CCC[CH]C(Br)Br + [H]; 407.6
4-aminophenyl: Nc1ccc(CCC(Br)Br)cc1; Nc1ccc(C[CH]C(Br)Br)cc1 + [H]; 408.4
ethynyl: C#CCCC(Br)Br; C#CC[CH]C(Br)Br + [H]; 413.3
fluoro: FCCC(Br)Br; FC[CH]C(Br)Br + [H]; 418.6
trifluoromethoxy: FC(F)(F)OCCC(Br)Br; FC(F)(F)OC[CH]C(Br)Br + [H]; 419.5

### Proton affinity

substituent: molecule; product; proton affinity (kJ/mol)
bromo: C=CCCC(O)Br; C=CCCC([OH2+])Br; 786.4
hydroxy: C=CCCC(O)O; C=CCCC(O)[OH2+]; 819.0
H: C=CCCCO; C=CCCC[OH2+]; 824.9
4-(trifluoromethyl)phenyl: C=CCCC(O)c1ccc(C(F)(F)F)cc1; C=CCCC([OH2+])c1ccc(C(F)(F)F)cc1; 825.1
propargyl: C#CCC(O)CCC=C; C#CCC([OH2+])CCC=C; 844.9
trimethylsilyl: C=CCCC(O)[Si](C)(C)C; C=CCCC([OH2+])[Si](C)(C)C; 852.6
4-aminophenyl: C=CCCC(O)c1ccc(N)cc1; C=CCCC([OH2+])c1ccc(N)cc1; 873.4